Isomers (computed, gas phase, 298.15 K)

C5H5BF2N2O2 (±0.02 eV)

isomer	ΔH relative to the lowest isomer listed (eV)
OB(O)C(F)(F)c1cnccn1	0.129
OB(O)C(F)(F)c1ncccn1	0.000

C9H12ClNO2Si (±0.03 eV)

isomer	ΔH relative to the lowest isomer listed (eV)
O=[N+]([O-])c1ccc([C@H](Cl)CC[SiH3])cc1	5.053
CC(=O)N[SiH2]OCc1ccc(Cl)cc1	0.000

C13H13NO2 (±0.03 eV)

isomer	ΔH relative to the lowest isomer listed (eV)
O=[N+]([O-])c1ccc(C=C=CC2CCC2)cc1	5.487
C=CCc1cc(-c2ccc(OC)cc2)no1	2.903
C#CCC(=O)CCC(=O)c1ccc(N)cc1	2.150
N#Cc1ccc(/C=C/C(=O)CCCO)cc1	1.434
CC(=O)O[C@@H]1C=C[C@H](c2ccncc2)C=C1	1.313
Cc1ccc(CC(=O)/C=C(\O)CC#N)cc1	0.789
COC(=O)c1ccc2cccc(CN)c2c1	0.151
CCc1ccc2ccc(C(=O)OC)cc2n1	0.000

C7H9NO (±0.008 eV)

isomer	ΔH relative to the lowest isomer listed (eV)
CC#C/C=C/C=N\OC	0.046
CC#C/C=C\C=N/OC	0.041
CC#C/C=C/C=N/OC	0.008
CC#C/C=C\C=N\OC	0.000

C7H6O (±0.008 eV)

isomer	ΔH relative to the lowest isomer listed (eV)
C#CC/C=C\C=C=O	0.061
C#CC/C=C/C=C=O	0.000

C16H35OPSi (±0.013 eV)

isomer	ΔH relative to the lowest isomer listed (eV)
CC(C)CC(C)(C)[C@H]1COC[C@H]1[Si](C)(C)CP(C)C	0.255
CC(C)CC(C)(C)[C@H]1COC[C@@H]1[Si](C)(C)CP(C)C	0.000

C5H11NO3S (±0.009 eV)

isomer	ΔH relative to the lowest isomer listed (eV)
C[S@](=O)CC(=O)C[C@H](N)O	0.047
C[S@](=O)CC(=O)C[C@@H](N)O	0.000

C5H6F4 (±0.008 eV)

isomer	ΔH relative to the lowest isomer listed (eV)
C/C(=C/C(F)F)C(F)F	0.064
C/C(=C\C(F)F)C(F)F	0.000